**Bonds broken and formed, calculated (isolated molecules, 298.15 K, bond dissociation enthalpies in kJ/mol, ±2 kJ/mol)**

O=C(C=CCCO)OCC1CC1 + chloromethane, CCl -> methylcyclopropane, CC1CC1 + O=C(C=CCCO)OCCl; broken C-C in O=C(C=CCCO)OCC1CC1 412.0, C-Cl in chloromethane, CCl 349.7; formed C-C in methylcyclopropane, CC1CC1 412.3, C-Cl in O=C(C=CCCO)OCCl 336.4; ΔH 761.7 - 748.7 = 13.0 kJ/mol

CCNC(=O)CS + hydrogen, [H][H] -> ethylamine, CCN + O=CCS; broken N-C in CCNC(=O)CS 410.4, H-H in hydrogen, [H][H] 435.4; formed N-H in ethylamine, CCN 416.2, C-H in O=CCS 375.2; ΔH 845.8 - 791.4 = 54.4 kJ/mol

FCSCCc1ccccc1 + methane, C -> ethylbenzene, CCc1ccccc1 + CSCF; broken C-C in FCSCCc1ccccc1 302.6, C-H in methane, C 438.0; formed C-C in ethylbenzene, CCc1ccccc1 324.2, C-H in CSCF 399.2; ΔH 740.6 - 723.4 = 17.2 kJ/mol

COC(CCCO)(OC)C(C)(C)C + methane, C -> COC(C)(CCCO)OC + isobutane, CC(C)C; broken C-C in COC(CCCO)(OC)C(C)(C)C 316.4, C-H in methane, C 438.0; formed C-C in COC(C)(CCCO)OC 371.2, C-H in isobutane, CC(C)C 404.9; ΔH 754.4 - 776.1 = -21.7 kJ/mol